**Conformers of CO[C@H]1CC[C@@H](/C=N\O)c2cnncc2N1 (calculated, gas phase, atoms numbered as in the SMILES, hydrogens last, from a machine-learned potential, ±0.004 eV)**

conformer: shape | ΔE (eV)
1: C1-O2-C3-C4 83°; C5-C6-C7-N8 -79°; C7-N8-O9-H27 -177° | 0.000
2: C1-O2-C3-C4 -52°; C5-C6-C7-N8 -79°; C7-N8-O9-H27 -177° | 0.002
3: C1-O2-C3-C4 170°; C5-C6-C7-N8 55°; C7-N8-O9-H27 178° | 0.004
4: C1-O2-C3-C4 72°; C5-C6-C7-N8 -71°; C7-N8-O9-H27 -177° | 0.019
5: C1-O2-C3-C4 67°; C5-C6-C7-N8 -152°; C7-N8-O9-H27 -179° | 0.020